Enthalpies of isomers, calculated (isolated molecules, 298.15 K)

C8H16N2O (±0.9 kJ/mol)

| isomer | ΔH relative to the lowest isomer listed (kJ/mol) |
| --- | --- |
| C=C[C@@H](N/C=C\CO)N(C)C | 0.0 |
| C=C[C@@H](N/C=C/CO)N(C)C | 6.8 |

C10H8FNO2 (±3 kJ/mol)

| isomer | ΔH relative to the lowest isomer listed (kJ/mol) |
| --- | --- |
| N#CC[C@@H](C(=O)O)c1ccc(F)cc1 | 0.0 |
| COC(=O)c1ccc2c(F)c[nH]c2c1 | 20.1 |
| C=C(F)/C=C/c1ccc([N+](=O)[O-])cc1 | 368.9 |

C8H17BrFPSi (±0.9 kJ/mol)

| isomer | ΔH relative to the lowest isomer listed (kJ/mol) |
| --- | --- |
| CP(C)[C@@]1(F)C[C@]1(Br)[Si](C)(C)C | 0.0 |
| CP(C)[C@@]1(F)C[C@@]1(Br)[Si](C)(C)C | 10.8 |

C6H9NOS (±1.7 kJ/mol)

| isomer | ΔH relative to the lowest isomer listed (kJ/mol) |
| --- | --- |
| CSc1c[nH]c(CO)c1 | 0.0 |
| CS[C@@H]1CC[C@H](C#N)O1 | 25.5 |

C15H21FN2S3 (±1.3 kJ/mol)

| isomer | ΔH relative to the lowest isomer listed (kJ/mol) |
| --- | --- |
| C[C@@H](c1[nH]ccc1F)N1CS[C@@H]2CCCC[C@]23SCS[C@H]13 | 0.0 |
| C[C@@H](c1[nH]ccc1F)N1CS[C@@H]2CCCC[C@@]23SCS[C@H]13 | 4.7 |
| C[C@@H](c1[nH]ccc1F)N1CS[C@@H]2CCCC[C@@]23SCS[C@@H]13 | 14.0 |
| C[C@@H](c1[nH]ccc1F)N1CS[C@@H]2CCCC[C@]23SCS[C@@H]13 | 62.9 |

C8H14O (±0.8 kJ/mol)

| isomer | ΔH relative to the lowest isomer listed (kJ/mol) |
| --- | --- |
| CC(=O)/C=C/C(C)(C)C | 0.0 |
| CC(=O)/C=C\C(C)(C)C | 23.9 |

C14H12N4O3S (±4 kJ/mol)

| isomer | ΔH relative to the lowest isomer listed (kJ/mol) |
| --- | --- |
| COc1nsc(Oc2nc(NC(C)=O)cc3ccccc23)n1 | 0.0 |
| O=C(Nc1ccccc1)c1[nH]ncc1S(=O)(=O)c1ccc[nH]1 | 114.1 |
| O=S(=O)(Nc1ccc(Oc2ccccc2)cc1)c1ncn[nH]1 | 172.9 |
| C=Cc1cc(/C=C(\N=N\c2cscn2)OC)ccc1[N+](=O)[O-] | 606.3 |

C3H4N4O (±0.8 kJ/mol)

| isomer | ΔH relative to the lowest isomer listed (kJ/mol) |
| --- | --- |
| O/N=C\n1cncn1 | 0.0 |
| O/N=C/n1cncn1 | 4.3 |